**Computed bond dissociation enthalpy by substituent (gas phase, 298.15 K, from a machine-learned potential, ±0.6 kcal/mol)**

substituent,molecule,product,bond dissociation enthalpy (kcal/mol)
methyl,Cc1cccc(OC[N+](=O)[O-])c1,Cc1cc[c]c(OC[N+](=O)[O-])c1 + [H],113.0
ethyl,CCc1cccc(OC[N+](=O)[O-])c1,CCc1cc[c]c(OC[N+](=O)[O-])c1 + [H],113.0
dimethylamino,CN(C)c1cccc(OC[N+](=O)[O-])c1,CN(C)c1cc[c]c(OC[N+](=O)[O-])c1 + [H],113.8
methoxycarbonyl,COC(=O)c1cccc(OC[N+](=O)[O-])c1,COC(=O)c1cc[c]c(OC[N+](=O)[O-])c1 + [H],115.2
acetyl,CC(=O)c1cccc(OC[N+](=O)[O-])c1,CC(=O)c1cc[c]c(OC[N+](=O)[O-])c1 + [H],115.3

substituent,molecule,product,bond dissociation enthalpy (kcal/mol)
dimethylamino,CN(C)CN(C)C(=O)CC(F)(F)F,CN(C)CN(C)C(=O)[CH]C(F)(F)F + [H],100.0
isopropyl,CC(C)CN(C)C(=O)CC(F)(F)F,CC(C)CN(C)C(=O)[CH]C(F)(F)F + [H],100.1
tert-butyl,CN(CC(C)(C)C)C(=O)CC(F)(F)F,CN(CC(C)(C)C)C(=O)[CH]C(F)(F)F + [H],100.4
methyl,CCN(C)C(=O)CC(F)(F)F,CCN(C)C(=O)[CH]C(F)(F)F + [H],100.6
hydroxymethyl,CN(CCO)C(=O)CC(F)(F)F,CN(CCO)C(=O)[CH]C(F)(F)F + [H],100.6